# Conformers (calculated, gas phase, atoms numbered as in the SMILES, hydrogens last, ±0.004 eV)

## CC(C)C(=O)CC(=O)CC#N

{"conformer": "1", "shape": "C1-C2-C4-O5 26°; C2-C4-C6-C7 -170°; C4-C6-C7-O8 -120°; C6-C7-C9-C10 27°", "energy_above_the_lowest_ev": 0.000}
{"conformer": "2", "shape": "C1-C2-C4-O5 -29°; C2-C4-C6-C7 178°; C4-C6-C7-O8 -118°; C6-C7-C9-C10 26°", "energy_above_the_lowest_ev": 0.026}
{"conformer": "3", "shape": "C1-C2-C4-O5 -88°; C2-C4-C6-C7 -173°; C4-C6-C7-O8 116°; C6-C7-C9-C10 -29°", "energy_above_the_lowest_ev": 0.026}

## O/N=C/c1ccc2cnccc2c1

{"conformer": "1", "shape": "H14-O1-N2-C3 -180°; N2-C3-C4-C5 0°", "energy_above_the_lowest_ev": 0.000}
{"conformer": "2", "shape": "H14-O1-N2-C3 -180°; N2-C3-C4-C5 180°", "energy_above_the_lowest_ev": 0.044}

## CN(C)[C@H]1C[C@H](C#N)CC[C@@H]1COCN

{"conformer": "1", "shape": "C1-N2-C4-C5 72°; C10-C11-C12-O13 58°; C11-C12-O13-C14 180°; C12-O13-C14-N15 -179°; O13-C14-N15-H35 60°; N2 on C4 equatorial; C7 on C6 axial; C12 on C11 equatorial", "energy_above_the_lowest_ev": 0.000}
{"conformer": "2", "shape": "C1-N2-C4-C5 75°; C10-C11-C12-O13 -63°; C11-C12-O13-C14 -175°; C12-O13-C14-N15 178°; O13-C14-N15-H35 59°; N2 on C4 equatorial; C7 on C6 axial; C12 on C11 equatorial", "energy_above_the_lowest_ev": 0.003}
{"conformer": "3", "shape": "C1-N2-C4-C5 -57°; C10-C11-C12-O13 57°; C11-C12-O13-C14 83°; C12-O13-C14-N15 175°; O13-C14-N15-H35 61°; N2 on C4 equatorial; C7 on C6 axial; C12 on C11 equatorial", "energy_above_the_lowest_ev": 0.059}
{"conformer": "4", "shape": "C1-N2-C4-C5 -79°; C10-C11-C12-O13 -68°; C11-C12-O13-C14 179°; C12-O13-C14-N15 178°; O13-C14-N15-H35 -60°; N2 on C4 equatorial; C7 on C6 axial; C12 on C11 equatorial", "energy_above_the_lowest_ev": 0.068}
{"conformer": "5", "shape": "C1-N2-C4-C5 70°; C10-C11-C12-O13 143°; C11-C12-O13-C14 172°; C12-O13-C14-N15 -74°; O13-C14-N15-H35 68°; N2 on C4 equatorial; C7 on C6 axial; C12 on C11 equatorial", "energy_above_the_lowest_ev": 0.079}

## CN(C)[C@H]1C[C@@H](C#N)CC[C@@H]1COCN

{"conformer": "1", "shape": "C1-N2-C4-C5 73°; C10-C11-C12-O13 -63°; C11-C12-O13-C14 -174°; C12-O13-C14-N15 179°; O13-C14-N15-H35 -60°; N2 on C4 equatorial; C7 on C6 equatorial; C12 on C11 equatorial", "energy_above_the_lowest_ev": 0.000}
{"conformer": "2", "shape": "C1-N2-C4-C5 70°; C10-C11-C12-O13 51°; C11-C12-O13-C14 75°; C12-O13-C14-N15 170°; O13-C14-N15-H35 -57°; N2 on C4 equatorial; C7 on C6 equatorial; C12 on C11 equatorial", "energy_above_the_lowest_ev": 0.065}
{"conformer": "3", "shape": "C1-N2-C4-C5 -79°; C10-C11-C12-O13 -67°; C11-C12-O13-C14 180°; C12-O13-C14-N15 179°; O13-C14-N15-H35 -60°; N2 on C4 equatorial; C7 on C6 equatorial; C12 on C11 equatorial", "energy_above_the_lowest_ev": 0.074}
{"conformer": "4", "shape": "C1-N2-C4-C5 74°; C10-C11-C12-O13 -63°; C11-C12-O13-C14 -175°; C12-O13-C14-N15 -68°; O13-C14-N15-H35 153°; N2 on C4 equatorial; C7 on C6 equatorial; C12 on C11 equatorial", "energy_above_the_lowest_ev": 0.080}
{"conformer": "5", "shape": "C1-N2-C4-C5 -79°; C10-C11-C12-O13 -68°; C11-C12-O13-C14 174°; C12-O13-C14-N15 -69°; O13-C14-N15-H35 155°; N2 on C4 equatorial; C7 on C6 equatorial; C12 on C11 equatorial", "energy_above_the_lowest_ev": 0.152}